# Geometry and vibrations, calculated (gas phase, Å, at the energy minimum)

## N[C@@H]1C[C@H](NO)CC[C@@]1(CO)C(=O)O, C8H16N2O4

30
N[C@@H]1C[C@H](NO)CC[C@@]1(CO)C(=O)O C8H16N2O4
N -0.51 -2.31 -0.52
C -0.23 -1.09 0.25
C -1.45 -0.18 0.19
C -1.22 1.11 0.97
N -2.37 1.99 0.83
O -3.45 1.44 1.61
C 0.01 1.84 0.46
C 1.23 0.93 0.50
C 1.03 -0.38 -0.29
C 0.96 -0.09 -1.80
O 1.05 -1.27 -2.57
C 2.23 -1.27 -0.04
O 2.21 -2.35 0.48
O 3.38 -0.70 -0.46
H 0.14 -3.03 -0.24
H -1.44 -2.64 -0.31
H -0.03 -1.32 1.30
H -2.31 -0.70 0.61
H -1.69 0.07 -0.84
H -1.07 0.85 2.03
H -2.16 2.86 1.32
H -4.16 1.39 0.97
H 0.20 2.73 1.07
H -0.18 2.18 -0.56
H 1.45 0.68 1.54
H 2.11 1.45 0.11
H 1.81 0.53 -2.07
H 0.05 0.46 -2.02
H 0.36 -1.85 -2.22
H 4.08 -1.34 -0.29

Frequencies (harmonic, cm-1): 58, 78, 109, 118, 161, 175, 206, 225, 246, 275, 318, 325, 330, 337, 365, 425, 433, 455, 488, 517, 547, 576, 598, 641, 724, 744, 783, 825, 886, 903, 920, 959, 989, 993, 996, 1031, 1051, 1079, 1086, 1112, 1126, 1149, 1159, 1179, 1203, 1214, 1260, 1262, 1284, 1308, 1327, 1346, 1361, 1364, 1375, 1396, 1399, 1408, 1426, 1428, 1484, 1495, 1496, 1502, 1510, 1526, 1644, 1798, 2977, 2991, 3028, 3030, 3037, 3044, 3084, 3090, 3100, 3103, 3469, 3495, 3581, 3626, 3775, 3838
Zero-point energy: 162.7 kcal/mol
Entropy at 298.15 K (vibrations below 60 cm^-1 counted as 60): 482.5 J/(mol K)
Rotational constants (GHz): 1.243, 0.427, 0.397

## COC(CN)(OC)C(F)(F)F, C5H10F3NO2

21
COC(CN)(OC)C(F)(F)F C5H10F3NO2
C -1.51 -0.60 -1.76
O -0.28 -0.86 -1.08
C 0.19 0.11 -0.20
C 1.49 -0.50 0.36
N 2.06 0.14 1.53
O -0.74 0.45 0.79
C -1.19 -0.65 1.58
C 0.46 1.44 -0.93
F -0.67 2.04 -1.32
F 1.19 1.22 -2.02
F 1.12 2.30 -0.16
H -1.88 -1.56 -2.09
H -2.23 -0.13 -1.10
H -1.34 0.04 -2.63
H 1.25 -1.53 0.60
H 2.22 -0.53 -0.44
H 1.35 0.34 2.22
H 2.47 1.03 1.28
H -0.39 -1.06 2.19
H -1.96 -0.25 2.23
H -1.60 -1.44 0.96

Frequencies (harmonic, cm-1): 46, 108, 127, 150, 167, 180, 194, 214, 248, 255, 313, 322, 361, 378, 403, 455, 545, 583, 660, 670, 765, 841, 899, 1010, 1016, 1106, 1124, 1148, 1185, 1190, 1195, 1205, 1221, 1224, 1233, 1268, 1352, 1396, 1419, 1475, 1483, 1494, 1508, 1512, 1521, 1529, 1686, 3036, 3049, 3075, 3107, 3127, 3128, 3154, 3161, 3527, 3609
Zero-point energy: 103.4 kcal/mol
Entropy at 298.15 K (vibrations below 60 cm^-1 counted as 60): 446.8 J/(mol K)
Rotational constants (GHz): 1.272, 1.161, 0.859